Calculated effects of one substituent (isolated molecules, 298.15 K, ±2 kJ/mol):

Addition of hydrogen cyanide to the carbonyl group with C#N:

substituent	molecule	product	reaction enthalpy (kJ/mol)
hydroxy	CC(=O)NCC(=O)CO	CC(=O)NCC(O)(C#N)CO	-66.5
chloro	CC(=O)NCC(=O)CCl	CC(=O)NCC(O)(C#N)CCl	-64.9
fluoro	CC(=O)NCC(=O)CF	CC(=O)NCC(O)(C#N)CF	-64.0
methoxy	COCC(=O)CNC(C)=O	COCC(O)(C#N)CNC(C)=O	-63.2
cyano	CC(=O)NCC(=O)CC#N	CC(=O)NCC(O)(C#N)CC#N	-61.0
amino	CC(=O)NCC(=O)CN	CC(=O)NCC(O)(C#N)CN	-60.8
acetoxy	CC(=O)NCC(=O)COC(C)=O	CC(=O)NCC(O)(C#N)COC(C)=O	-59.3
phenyl	CC(=O)NCC(=O)Cc1ccccc1	CC(=O)NCC(O)(C#N)Cc1ccccc1	-58.3
vinyl	C=CCC(=O)CNC(C)=O	C=CCC(O)(C#N)CNC(C)=O	-58.2
benzyl	CC(=O)NCC(=O)CCc1ccccc1	CC(=O)NCC(O)(C#N)CCc1ccccc1	-57.2
H	CC(=O)CNC(C)=O	CC(=O)NCC(C)(O)C#N	-53.7
silyl	CC(=O)NCC(=O)C[SiH3]	CC(=O)NCC(O)(C#N)C[SiH3]	-44.3

Bond dissociation enthalpy:

substituent	molecule	product	bond dissociation enthalpy (kJ/mol)
hydroxymethyl	NC(CO)CCO	NC(C[O])CCO + [H]	443.5
H	CC(N)CO	CC(N)C[O] + [H]	444.7
4-fluorophenyl	NC(CO)Cc1ccc(F)cc1	NC(C[O])Cc1ccc(F)cc1 + [H]	444.7
acetamido	CC(=O)NCC(N)CO	CC(=O)NCC(N)C[O] + [H]	445.9
bromo	NC(CO)CBr	NC(C[O])CBr + [H]	446.0
ethyl	CCCC(N)CO	CCCC(N)C[O] + [H]	446.0
chloro	NC(CO)CCl	NC(C[O])CCl + [H]	446.1
trifluoromethyl	NC(CO)CC(F)(F)F	NC(C[O])CC(F)(F)F + [H]	446.4
nitro	NC(CO)C[N+](=O)[O-]	NC(C[O])C[N+](=O)[O-] + [H]	447.4
methoxy	COCC(N)CO	COCC(N)C[O] + [H]	447.6

Deprotonation enthalpy:

substituent	molecule	product	deprotonation enthalpy (kJ/mol)
methylsulfonyl	CS(=O)(=O)CNCC(F)(F)F	CS(=O)(=O)C[N-]CC(F)(F)F	1480.6
cyano	N#CCNCC(F)(F)F	N#CC[N-]CC(F)(F)F	1515.3
formyl	O=CCNCC(F)(F)F	O=CC[N-]CC(F)(F)F	1531.0
trifluoromethyl	FC(F)(F)CNCC(F)(F)F	FC(F)(F)C[N-]CC(F)(F)F	1532.5
acetamido	CC(=O)NCNCC(F)(F)F	CC(=O)NC[N-]CC(F)(F)F	1538.0
acetyl	CC(=O)CNCC(F)(F)F	CC(=O)C[N-]CC(F)(F)F	1543.2
phenyl	FC(F)(F)CNCc1ccccc1	FC(F)(F)C[N-]Cc1ccccc1	1555.1
ethynyl	C#CCNCC(F)(F)F	C#CC[N-]CC(F)(F)F	1561.3
aminomethyl	NCCNCC(F)(F)F	NCC[N-]CC(F)(F)F	1564.6
ethyl	CCCNCC(F)(F)F	CCC[N-]CC(F)(F)F	1577.5
methyl	CCNCC(F)(F)F	CC[N-]CC(F)(F)F	1582.2
H	CNCC(F)(F)F	C[N-]CC(F)(F)F	1589.9